Enthalpies of homolysis (calculated, gas phase, 298.15 K, some bonds left out, machine-learned potential, ±2 kJ/mol):

CNC12CCCC1CC2

bond: radicals formed | enthalpy of homolysis (kJ/mol)
- C-N: methyl radical, [CH3] + [NH]C12CCCC1CC2 | 334.5
- C-N: C[NH] + C1C[C]2CCC2C1 | 369.8
- C-H: [CH2]NC12CCCC1CC2 + hydrogen atom, [H] | 386.7
- N-H: C[N]C12CCCC1CC2 + hydrogen atom, [H] | 393.2
- C-H: CNC12[CH]CCC1CC2 + hydrogen atom, [H] | 408.4
- C-H: CNC12CC[CH]C1CC2 + hydrogen atom, [H] | 412.1
- C-H: CNC12C[CH]CC1CC2 + hydrogen atom, [H] | 412.5
- C-H: CNC12C[CH]C1CCC2 + hydrogen atom, [H] | 414.2
- C-H: CNC12[CH]CC1CCC2 + hydrogen atom, [H] | 416.1
- C-H: CNC12CCC[C]1CC2 + hydrogen atom, [H] | 431.7

CNC1C(O)C1C=O

- C-N: methyl radical, [CH3] + [NH]C1C(O)C1C=O | 326.8
- C-H: CNC1C(O)C1[C]=O + hydrogen atom, [H] | 380.8
- N-H: C[N]C1C(O)C1C=O + hydrogen atom, [H] | 385.1
- C-N: C[NH] + O=CC1[CH]C1O | 386.6
- C-H: [CH2]NC1C(O)C1C=O + hydrogen atom, [H] | 393.8
- C-C: CNC1[CH]C1O + formyl radical, [CH]=O | 401.7
- C-H: CN[C]1C(O)C1C=O + hydrogen atom, [H] | 415.5
- C-O: CNC1[CH]C1C=O + hydroxyl radical, [OH] | 429.3
- C-H: CNC1[C](O)C1C=O + hydrogen atom, [H] | 434.9
- C-H: CNC1[C](C=O)C1O + hydrogen atom, [H] | 440.2

CNC1CC(N)(N)CO1

- C-N: CNC1C[C](N)CO1 + amino radical, [NH2] | 347.2
- C-N: C[NH] + NC1(N)C[CH]OC1 | 347.8
- C-N: methyl radical, [CH3] + [NH]C1CC(N)(N)CO1 | 347.8
- C-H: CN[C]1CC(N)(N)CO1 + hydrogen atom, [H] | 385.1
- C-H: [CH2]NC1CC(N)(N)CO1 + hydrogen atom, [H] | 387.6
- C-H: CNC1CC(N)(N)[CH]O1 + hydrogen atom, [H] | 388.7
- N-H: C[N]C1CC(N)(N)CO1 + hydrogen atom, [H] | 403.7
- N-H: CNC1CC([NH])(N)CO1 + hydrogen atom, [H] | 416.1
- C-H: CNC1[CH]C(N)(N)CO1 + hydrogen atom, [H] | 425.3

CNC1CC(N)C1

- C-N: methyl radical, [CH3] + [NH]C1CC(N)C1 | 338.4
- C-N: C[NH] + NC1C[CH]C1 | 356.2
- C-N: CNC1C[CH]C1 + amino radical, [NH2] | 368.9
- C-H: CN[C]1CC(N)C1 + hydrogen atom, [H] | 387.1
- C-H: [CH2]NC1CC(N)C1 + hydrogen atom, [H] | 387.6
- C-H: CNC1C[C](N)C1 + hydrogen atom, [H] | 388.1
- N-H: C[N]C1CC(N)C1 + hydrogen atom, [H] | 392.2
- N-H: CNC1CC([NH])C1 + hydrogen atom, [H] | 416.4
- C-H: CNC1[CH]C(N)C1 + hydrogen atom, [H] | 424.1

CNC1CC(OC)C1

- C-N: methyl radical, [CH3] + COC1CC([NH])C1 | 340.9
- C-O: CNC1CC([O])C1 + methyl radical, [CH3] | 342.6
- C-N: C[NH] + COC1C[CH]C1 | 356.6
- C-O: CNC1C[CH]C1 + methoxy radical, C[O] | 372.1
- C-H: [CH2]NC1CC(OC)C1 + hydrogen atom, [H] | 387.2
- C-H: CN[C]1CC(OC)C1 + hydrogen atom, [H] | 388.0
- N-H: C[N]C1CC(OC)C1 + hydrogen atom, [H] | 394.1
- C-H: CNC1C[C](OC)C1 + hydrogen atom, [H] | 402.3
- C-H: [CH2]OC1CC(NC)C1 + hydrogen atom, [H] | 402.7
- C-H: CNC1[CH]C(OC)C1 + hydrogen atom, [H] | 426.7

CNC1CC([N+](=O)[O-])C1

- C-N: CNC1C[CH]C1 + O=[N+][O-] | 270.0
- C-N: methyl radical, [CH3] + [NH]C1CC([N+](=O)[O-])C1 | 345.7
- C-N: C[NH] + O=[N+]([O-])C1C[CH]C1 | 360.5
- C-H: [CH2]NC1CC([N+](=O)[O-])C1 + hydrogen atom, [H] | 388.6
- C-H: CN[C]1CC([N+](=O)[O-])C1 + hydrogen atom, [H] | 389.6
- N-H: C[N]C1CC([N+](=O)[O-])C1 + hydrogen atom, [H] | 397.9
- C-H: CNC1C[C]([N+](=O)[O-])C1 + hydrogen atom, [H] | 404.0
- C-H: CNC1[CH]C([N+](=O)[O-])C1 + hydrogen atom, [H] | 427.6